## Computed enthalpies of isomers (isolated molecules, 298.15 K, ±1.2 kJ/mol)

### C5H7NO3

| isomer | relative enthalpy (kJ/mol) |
| --- | --- |
| O=C(CO)/N=C\[C@@H]1CO1 | 4 |
| O=C(CO)/N=C/[C@@H]1CO1 | 0 |

### C11H12O3

| isomer | relative enthalpy (kJ/mol) |
| --- | --- |
| CO[C@@H]1C[C@H](c2ccccc2)OC1=O | 2 |
| CO[C@@H]1C[C@@H](c2ccccc2)OC1=O | 0 |

### C6H10Si

| isomer | relative enthalpy (kJ/mol) |
| --- | --- |
| C#CC/C=C/C[SiH3] | 36 |
| C#CCC[SiH2]C=C | 20 |
| C=CCCC#C[SiH3] | 4 |
| CC#C/C=C\C[SiH3] | 3 |
| C=CC1=C[C@@H]([SiH3])C1 | 0 |

### C19H32SSi

| isomer | relative enthalpy (kJ/mol) |
| --- | --- |
| C[C@@H]1CCC[C@@H]([Si](C)(C)C)CC[C@@H]1SCc1ccccc1 | 9 |
| C[C@@H]1CCC[C@@H]([Si](C)(C)C)CC[C@H]1SCc1ccccc1 | 7 |
| C[C@@H]1CCC[C@H]([Si](C)(C)C)CC[C@H]1SCc1ccccc1 | 5 |
| C[C@@H]1CCC[C@H]([Si](C)(C)C)CC[C@@H]1SCc1ccccc1 | 0 |